# Conformers of N#Cc1ccc(C[C@H]2CC[C@@]3(C#N)CC[C@@H]23)cc1[N+](=O)[O-] (computed, isolated molecules, atoms numbered as in the SMILES, hydrogens last, ±0.1 kcal/mol)

conformer: shape | energy above the lowest (kcal/mol)
- 1: C5-C6-C7-C8 -83°; C6-C7-C8-C9 -179°; C17-C18-N19-O20 13° | 0.00
- 2: C5-C6-C7-C8 96°; C6-C7-C8-C9 179°; C17-C18-N19-O20 166° | 0.24
- 3: C5-C6-C7-C8 101°; C6-C7-C8-C9 180°; C17-C18-N19-O20 -168° | 0.26
- 4: C5-C6-C7-C8 -96°; C6-C7-C8-C9 64°; C17-C18-N19-O20 -164° | 0.62
- 5: C5-C6-C7-C8 86°; C6-C7-C8-C9 -66°; C17-C18-N19-O20 23° | 1.95